Bonds broken and formed, calculated (isolated molecules, 298.15 K, bond dissociation enthalpies in kcal/mol, machine-learned potential, ±0.5 kcal/mol)

CP(C)CCN + O → CP(C)CC(N)O + [H][H]: ΔH 11.4 kcal/mol
  broken: C-H in CP(C)CCN 90.2, O-H in O 118.6
  formed: C-O in CP(C)CC(N)O 93.3, H-H in [H][H] 104.1

COc1cc(-c2ccccc2)no1 + Cl → COc1cc(Cl)no1 + c1ccccc1: ΔH 15.4 kcal/mol
  broken: C-C in COc1cc(-c2ccccc2)no1 122.6, Cl-H in Cl 103.0
  formed: C-Cl in COc1cc(Cl)no1 97.6, C-H in c1ccccc1 112.6